## Computed heats of reaction (gas phase, 298.15 K, from a machine-learned potential, ±2 kJ/mol)

reaction,type,reaction enthalpy (kJ/mol)
C=CC=CP + BrBr -> PC=CC(Br)CBr,addition of bromine to the C=C bond,-105
OCCC1CCO1 + ClCl -> OCCC1(Cl)CCO1 + Cl,chlorination of a saturated carbon,-146